Conformers (calculated, gas phase, atoms numbered as in the SMILES, hydrogens last, ±0.1 kcal/mol)

N#C[C@@H]1CC[C@H](Cl)[C@@H](OC(=O)O)N1

conformer  shape                                                                                                                                                    relative energy (kcal/mol)
1          C6-C8-O9-C10 -83°; C8-O9-C10-O11 2°; O9-C10-O12-H21 180°; C2 on C3 equatorial; Cl7 on C6 axial; O9 on C8 axial                                           0.00
2          C6-C8-O9-C10 -170°; C8-O9-C10-O11 -5°; O9-C10-O12-H21 179°; C2 on C3 axial; Cl7 on C6 equatorial; O9 on C8 equatorial; hydrogen bond N13-H···O11 2.25 Å  0.55
3          C6-C8-O9-C10 -171°; C8-O9-C10-O11 -5°; O9-C10-O12-H21 -3°; C2 on C3 axial; Cl7 on C6 equatorial; O9 on C8 equatorial; hydrogen bond N13-H···O11 2.24 Å   1.56
4          C6-C8-O9-C10 -82°; C8-O9-C10-O11 1°; O9-C10-O12-H21 180°; C2 on C3 equatorial; Cl7 on C6 axial; O9 on C8 axial                                           1.96
5          C6-C8-O9-C10 -83°; C8-O9-C10-O11 3°; O9-C10-O12-H21 1°; C2 on C3 equatorial; Cl7 on C6 axial; O9 on C8 axial                                             2.08

C#C[C@@H](N)n1nnnc1C#CC#N

conformer  shape                                 relative energy (kcal/mol)
1          C2-C3-N4-H16 180°; C2-C3-N5-N6 128°   0.00
2          C2-C3-N4-H16 -179°; C2-C3-N5-N6 -80°  0.63
3          C2-C3-N4-H16 -32°; C2-C3-N5-N6 125°   0.93
4          C2-C3-N4-H16 52°; C2-C3-N5-N6 -63°    1.83